Calculated bond dissociation enthalpy by substituent (gas phase, 298.15 K, from a machine-learned potential, ±3 kJ/mol)

{"substituent": "H", "molecule": "CC(C)CC(=O)Nc1ccccc1", "product": "CC(C)CC(=O)Nc1[c]cccc1 + [H]", "bond_dissociation_enthalpy_kj_per_mol": 472}
{"substituent": "carbamoyl", "molecule": "CC(C)CC(=O)Nc1cccc(C(N)=O)c1", "product": "CC(C)CC(=O)Nc1[c]ccc(C(N)=O)c1 + [H]", "bond_dissociation_enthalpy_kj_per_mol": 473}
{"substituent": "isopropyl", "molecule": "CC(C)CC(=O)Nc1cccc(C(C)C)c1", "product": "CC(C)CC(=O)Nc1[c]ccc(C(C)C)c1 + [H]", "bond_dissociation_enthalpy_kj_per_mol": 474}
{"substituent": "ethyl", "molecule": "CCc1cccc(NC(=O)CC(C)C)c1", "product": "CCc1cc[c]c(NC(=O)CC(C)C)c1 + [H]", "bond_dissociation_enthalpy_kj_per_mol": 474}
{"substituent": "tert-butyl", "molecule": "CC(C)CC(=O)Nc1cccc(C(C)(C)C)c1", "product": "CC(C)CC(=O)Nc1[c]ccc(C(C)(C)C)c1 + [H]", "bond_dissociation_enthalpy_kj_per_mol": 474}
{"substituent": "methyl", "molecule": "Cc1cccc(NC(=O)CC(C)C)c1", "product": "Cc1cc[c]c(NC(=O)CC(C)C)c1 + [H]", "bond_dissociation_enthalpy_kj_per_mol": 474}
{"substituent": "vinyl", "molecule": "C=Cc1cccc(NC(=O)CC(C)C)c1", "product": "C=Cc1cc[c]c(NC(=O)CC(C)C)c1 + [H]", "bond_dissociation_enthalpy_kj_per_mol": 474}
{"substituent": "acetyl", "molecule": "CC(=O)c1cccc(NC(=O)CC(C)C)c1", "product": "CC(=O)c1cc[c]c(NC(=O)CC(C)C)c1 + [H]", "bond_dissociation_enthalpy_kj_per_mol": 474}
{"substituent": "hydroxymethyl", "molecule": "CC(C)CC(=O)Nc1cccc(CO)c1", "product": "CC(C)CC(=O)Nc1[c]ccc(CO)c1 + [H]", "bond_dissociation_enthalpy_kj_per_mol": 474}
{"substituent": "carboxy", "molecule": "CC(C)CC(=O)Nc1cccc(C(=O)O)c1", "product": "CC(C)CC(=O)Nc1[c]ccc(C(=O)O)c1 + [H]", "bond_dissociation_enthalpy_kj_per_mol": 474}
{"substituent": "methoxycarbonyl", "molecule": "COC(=O)c1cccc(NC(=O)CC(C)C)c1", "product": "COC(=O)c1cc[c]c(NC(=O)CC(C)C)c1 + [H]", "bond_dissociation_enthalpy_kj_per_mol": 474}
{"substituent": "cyclopropyl", "molecule": "CC(C)CC(=O)Nc1cccc(C2CC2)c1", "product": "CC(C)CC(=O)Nc1[c]ccc(C2CC2)c1 + [H]", "bond_dissociation_enthalpy_kj_per_mol": 474}
{"substituent": "aminomethyl", "molecule": "CC(C)CC(=O)Nc1cccc(CN)c1", "product": "CC(C)CC(=O)Nc1[c]ccc(CN)c1 + [H]", "bond_dissociation_enthalpy_kj_per_mol": 475}
{"substituent": "methylsulfonyl", "molecule": "CC(C)CC(=O)Nc1cccc(S(C)(=O)=O)c1", "product": "CC(C)CC(=O)Nc1[c]ccc(S(C)(=O)=O)c1 + [H]", "bond_dissociation_enthalpy_kj_per_mol": 475}
{"substituent": "formyl", "molecule": "CC(C)CC(=O)Nc1cccc(C=O)c1", "product": "CC(C)CC(=O)Nc1[c]ccc(C=O)c1 + [H]", "bond_dissociation_enthalpy_kj_per_mol": 475}
{"substituent": "ethynyl", "molecule": "C#Cc1cccc(NC(=O)CC(C)C)c1", "product": "C#Cc1cc[c]c(NC(=O)CC(C)C)c1 + [H]", "bond_dissociation_enthalpy_kj_per_mol": 475}
{"substituent": "trifluoromethyl", "molecule": "CC(C)CC(=O)Nc1cccc(C(F)(F)F)c1", "product": "CC(C)CC(=O)Nc1[c]ccc(C(F)(F)F)c1 + [H]", "bond_dissociation_enthalpy_kj_per_mol": 475}
{"substituent": "cyano", "molecule": "CC(C)CC(=O)Nc1cccc(C#N)c1", "product": "CC(C)CC(=O)Nc1[c]ccc(C#N)c1 + [H]", "bond_dissociation_enthalpy_kj_per_mol": 475}
{"substituent": "acetoxy", "molecule": "CC(=O)Oc1cccc(NC(=O)CC(C)C)c1", "product": "CC(=O)Oc1cc[c]c(NC(=O)CC(C)C)c1 + [H]", "bond_dissociation_enthalpy_kj_per_mol": 476}
{"substituent": "nitro", "molecule": "CC(C)CC(=O)Nc1cccc([N+](=O)[O-])c1", "product": "CC(C)CC(=O)Nc1[c]ccc([N+](=O)[O-])c1 + [H]", "bond_dissociation_enthalpy_kj_per_mol": 476}
{"substituent": "acetamido", "molecule": "CC(=O)Nc1cccc(NC(=O)CC(C)C)c1", "product": "CC(=O)Nc1cc[c]c(NC(=O)CC(C)C)c1 + [H]", "bond_dissociation_enthalpy_kj_per_mol": 476}
{"substituent": "bromo", "molecule": "CC(C)CC(=O)Nc1cccc(Br)c1", "product": "CC(C)CC(=O)Nc1[c]ccc(Br)c1 + [H]", "bond_dissociation_enthalpy_kj_per_mol": 476}
{"substituent": "mercapto", "molecule": "CC(C)CC(=O)Nc1cccc(S)c1", "product": "CC(C)CC(=O)Nc1[c]ccc(S)c1 + [H]", "bond_dissociation_enthalpy_kj_per_mol": 476}
{"substituent": "chloro", "molecule": "CC(C)CC(=O)Nc1cccc(Cl)c1", "product": "CC(C)CC(=O)Nc1[c]ccc(Cl)c1 + [H]", "bond_dissociation_enthalpy_kj_per_mol": 476}
{"substituent": "methylthio", "molecule": "CSc1cccc(NC(=O)CC(C)C)c1", "product": "CSc1cc[c]c(NC(=O)CC(C)C)c1 + [H]", "bond_dissociation_enthalpy_kj_per_mol": 476}
{"substituent": "fluoro", "molecule": "CC(C)CC(=O)Nc1cccc(F)c1", "product": "CC(C)CC(=O)Nc1[c]ccc(F)c1 + [H]", "bond_dissociation_enthalpy_kj_per_mol": 477}
{"substituent": "amino", "molecule": "CC(C)CC(=O)Nc1cccc(N)c1", "product": "CC(C)CC(=O)Nc1[c]ccc(N)c1 + [H]", "bond_dissociation_enthalpy_kj_per_mol": 477}
{"substituent": "methoxy", "molecule": "COc1cccc(NC(=O)CC(C)C)c1", "product": "COc1cc[c]c(NC(=O)CC(C)C)c1 + [H]", "bond_dissociation_enthalpy_kj_per_mol": 477}
{"substituent": "hydroxy", "molecule": "CC(C)CC(=O)Nc1cccc(O)c1", "product": "CC(C)CC(=O)Nc1[c]ccc(O)c1 + [H]", "bond_dissociation_enthalpy_kj_per_mol": 477}
{"substituent": "dimethylamino", "molecule": "CC(C)CC(=O)Nc1cccc(N(C)C)c1", "product": "CC(C)CC(=O)Nc1[c]ccc(N(C)C)c1 + [H]", "bond_dissociation_enthalpy_kj_per_mol": 478}